Isomers, computed (gas phase, 298.15 K)

**C17H30F2N2O (±4 kJ/mol)**

isomer	ΔH relative to the lowest isomer listed (kJ/mol)
FC(F)N1CC[C@H]2NCC[C@@]2(COC2CCCCCCC2)C1	0
CCO[C@H]1C[C@@H](C(F)F)CN[C@H]2CCCN[C@@H]3CCC[C@@]32C1	32

**C7H10N2S (±0.8 kJ/mol)**

isomer	ΔH relative to the lowest isomer listed (kJ/mol)
C/N=C(\CN)c1cccs1	0
C/N=C(/CN)c1cccs1	0

**C15H23N6OPS (±1.4 kJ/mol)**

isomer	ΔH relative to the lowest isomer listed (kJ/mol)
C/C=C(\C[P@](C)c1nnc(N(C)c2nnncc2SC)o1)C(C)C	0
C/C=C(/C[P@](C)c1nnc(N(C)c2nnncc2SC)o1)C(C)C	0